Enthalpies of homolysis of CCCCCCF, computed (isolated molecules, 298.15 K, ±1.8 kJ/mol):

| bond | radicals formed | enthalpy of homolysis (kJ/mol) |
| --- | --- | --- |
| C-C | ethyl radical, [CH2]C + [CH2]CCCF | 370.3 |
| C-C | [CH2]CC + [CH2]CCF | 372.6 |
| C-C | methyl radical, [CH3] + [CH2]CCCCF | 374.2 |
| C-C | [CH2]CCC + [CH2]CF | 376.6 |
| C-C | [CH2]CCCC + [CH2]F | 384.6 |
| C-H | C[CH]CCCCF + hydrogen atom, [H] | 413.0 |
| C-H | CC[CH]CCCF + hydrogen atom, [H] | 414.1 |
| C-H | CCC[CH]CCF + hydrogen atom, [H] | 414.8 |
| C-H | CCCCC[CH]F + hydrogen atom, [H] | 416.6 |
| C-H | CCCC[CH]CF + hydrogen atom, [H] | 417.9 |
| C-H | [CH2]CCCCCF + hydrogen atom, [H] | 424.3 |
| C-F | [CH2]CCCCC + fluorine atom, [F] | 473.7 |